Enthalpies of isomers of C11H15NO (calculated, isolated molecules, 298.15 K, ±0.01 eV):

isomer	enthalpy above the lowest of these (eV)
CO[C@H]1CC[C@H](c2ccncc2)C1	0.028
CO[C@H]1CC[C@@H](c2ccncc2)C1	0.000